# Enthalpies of isomers (computed, gas phase, 298.15 K)

## C7H14NPS (±0.8 kJ/mol)

isomer	ΔH relative to the lowest isomer listed (kJ/mol)
C=C[C@H](N/C=C/S)P(C)C	7.9
C=C[C@H](N/C=C\S)P(C)C	0.0

## C13H22F2N2O2S (±4 kJ/mol)

isomer	ΔH relative to the lowest isomer listed (kJ/mol)
FC(F)[C@H]1CN[C@H](CS[C@@H]2C[C@@H]3CCOC[C@@H]3N2)OC1	114.4
CC(=O)N[C@]12NCC[C@H]1[C@@H](CCO)CC[C@H](C(F)F)S2	0.0